**Calculated enthalpies of isomers (gas phase, 298.15 K, machine-learned potential, ±2 kJ/mol)**

C9H6BrClO

isomer: relative enthalpy (kJ/mol)
- O=C=C(CBr)c1ccc(Cl)cc1: 0
- O=C=C(Br)Cc1ccc(Cl)cc1: 33

C14H19NO2

- CC(C)(C)C(=O)CCC(=O)c1ccc(N)cc1: 30
- COC(=O)C1CCN(Cc2ccccc2)CC1: 71
- CC(=O)CC[C@@H](Cc1ccccc1)NC(C)=O: 0
- COc1ccc(CN(C=O)CC2CCC2)cc1: 186
- CC(=O)N[C@@H]1CCC[C@H](Cc2ccccc2)O1: 16
- COC(=O)[C@@H]1CCC[C@@H](Cc2ccccc2)N1: 45
- COc1ccc(COC(=N)CC2CCC2)cc1: 217
- CC(=O)O[C@@H]1CCC[C@@H](Cc2ccccc2)N1: 8
- CC(=O)ON1CCC(Cc2ccccc2)CC1: 171
- COC(=O)N1CCC(Cc2ccccc2)CC1: 19
- COc1ccc([C@@H]2NC(=O)[C@H]2C(C)(C)C)cc1: 108
- CC(=O)OC1CCN(Cc2ccccc2)CC1: 50

C10H11NO2

- C=Cc1cccc(NCC(=O)O)c1: 54
- CC(=O)CC(=O)Nc1ccccc1: 0
- CC(=O)CNc1cccc(C=O)c1: 72
- C=CCC(=O)Nc1cccc(O)c1: 60
- CCC(=O)Nc1cccc(C=O)c1: 14
- C=Cc1cccc(OCC(N)=O)c1: 79
- CC(=O)c1cccc(NCC=O)c1: 81
- C=CCNc1cccc(C(=O)O)c1: 58
- C=Cc1cccc(NC(=O)CO)c1: 69
- C=CCOc1cccc(C(N)=O)c1: 90
- C=C(C)c1ncccc1OC(C)=O: 80
- COC(=O)c1ncccc1C1CC1: 141